Computed proton affinities of C#Cc1ccc2ccc(CC)cc2n1 (isolated molecules, 298.15 K, ±0.6 kcal/mol)

ion formed,atom,proton affinity (kcal/mol)
C#Cc1ccc2ccc(CC)cc2[nH+]1,N,230.9